**Computed geometry (isolated molecules, Å, at the energy minimum)**

38
C12H18FN4OPS
C 0.734 -1.517 -0.205
C -1.576 2.564 0.352
N 0.635 0.903 0.391
N -0.815 2.041 2.674
N 2.823 -2.258 0.554
F 1.396 -4.892 0.225
H -0.788 -3.995 0.044
H -0.692 -4.065 -1.718
H 1.154 2.167 -2.322
C -0.515 -2.036 -0.863
C 1.953 -4.161 -1.931
C -1.738 -1.656 -0.149
C 1.689 -2.535 -0.041
O 1.410 1.822 1.129
H -2.040 0.799 1.521
H -0.923 2.928 3.149
H -1.835 4.526 1.208
S 2.780 -0.651 0.972
C -1.116 4.004 0.572
H -1.054 4.553 -0.365
N -2.692 -1.371 0.440
C 1.219 -3.827 -0.652
H 3.016 -4.263 -1.725
H -0.897 1.327 3.385
H -2.520 2.595 -0.201
C 0.471 2.708 -1.669
H 1.813 -3.364 -2.661
C -1.894 1.866 1.681
C -0.292 -3.579 -0.831
H 1.041 3.365 -1.015
H -0.197 3.302 -2.294
P -0.517 1.483 -0.736
H -0.613 -1.670 -1.886
H -2.839 2.268 2.057
H 0.786 1.993 1.881
C 1.206 -0.336 0.322
H -0.139 4.051 1.049
H 1.569 -5.092 -2.343
SMILES: C[C@H](CN)[P@@](C)N(O)c1snc2c1[C@H](C#N)C[C@]2(C)F

29
C8H10F3N3O4S
H -1.150 1.677 2.073
N 2.340 0.674 3.252
H 3.225 1.083 2.984
H -0.863 0.096 1.879
F -1.528 -3.371 -2.862
N -0.840 0.989 1.402
C -1.590 -2.092 -2.525
C -0.084 1.946 -1.433
H 0.505 1.746 -2.326
F -1.529 -1.361 -3.641
H 0.598 2.190 -0.623
C -1.731 0.990 0.236
N 1.271 -2.160 -0.336
O 2.394 0.924 0.345
H -0.716 2.813 -1.627
H -2.519 0.240 0.326
O 0.724 -1.143 2.850
C 1.804 -0.061 0.683
S 1.996 -0.670 2.411
F -2.786 -1.862 -1.972
C -0.961 0.751 -1.070
H 1.580 1.341 3.245
C -0.490 -1.719 -1.579
H -2.216 1.964 0.160
C -0.195 -0.535 -0.986
H -1.708 0.624 -1.857
O 3.158 -1.488 2.416
C 0.949 -0.895 -0.207
O 0.363 -2.691 -1.221
SMILES: C[C@H](CN)c1c(C(=O)S(N)(=O)=O)noc1C(F)(F)F

34
C10H16N2O4S2
H -1.405 -1.726 -0.700
H 1.738 -1.114 2.151
S 2.498 1.605 1.570
C -2.276 1.831 -1.396
C 1.277 0.551 0.853
O -1.374 -3.622 1.005
O 2.723 2.676 0.654
H 0.981 -5.156 0.644
H -2.872 2.189 -2.236
H 0.123 2.091 -2.778
N 1.740 2.237 2.879
C 0.159 -1.543 0.753
S -0.046 -3.200 1.335
H -3.876 1.985 -0.131
H 1.648 3.239 2.810
H -1.671 2.678 -1.045
H 0.668 2.034 -0.549
H -1.968 -0.088 -2.245
H 0.796 -4.007 -0.711
C 1.128 -0.743 1.340
C 0.499 1.027 -0.193
H -1.140 1.568 -3.890
O 3.551 0.768 2.044
C -0.497 1.243 -3.073
H 2.160 1.929 3.744
C 1.080 -4.119 0.331
C -0.642 -1.078 -0.288
H 0.163 0.461 -3.446
N -3.186 1.295 -0.392
C -0.475 0.214 -0.780
H 2.090 -3.760 0.509
C -1.338 0.737 -1.905
H -2.683 1.050 0.452
O 0.428 -3.251 2.686
SMILES: C[C@H](CN)c1cc(S(C)(=O)=O)cc(S(N)(=O)=O)c1

36
C13H15F3N2O3
C -1.792 0.834 0.589
C 0.154 -0.264 -0.182
C 2.535 0.250 -4.345
F 3.431 -2.362 -3.986
C 0.414 -0.649 1.123
O 1.451 1.352 -1.897
H -3.511 -0.227 4.563
H -3.166 -1.706 2.063
C -2.906 -0.514 3.701
H 3.804 1.275 -2.878
F 1.449 -2.593 -3.184
H -1.197 2.505 3.674
C -0.970 0.487 -0.473
H 2.632 -0.407 -5.195
H 4.583 -0.200 -3.653
H 1.288 -1.248 1.343
H -3.182 1.358 2.694
H -1.191 0.788 -1.486
C 1.611 0.157 -1.973
H 1.560 1.799 -3.802
O 1.697 1.304 -4.620
C -2.341 0.761 3.062
H -2.683 1.422 0.419
F 3.141 -2.440 -1.857
C 2.477 -0.481 -2.988
O 1.015 -0.739 -1.169
C -1.470 0.419 1.881
N -0.383 -0.319 2.138
H -4.488 -0.841 2.447
N -3.716 -1.364 2.840
C 3.684 0.350 -3.423
H -0.708 0.997 4.448
H -2.071 -1.107 4.076
H -2.200 1.806 4.950
C -1.564 1.571 4.096
C 2.615 -1.974 -2.994
SMILES: C[C@H](CN)c1ccc(OC(=O)[C@]2(C(F)(F)F)C[C@@H]2O)cn1